Proton affinities, calculated (gas phase, 298.15 K, ±2 kJ/mol)

CC(=O)Oc1cc(=O)[nH]c(=O)[nH]1:

ion formed,atom,proton affinity (kJ/mol)
CC(=[OH+])Oc1cc(=O)[nH]c(=O)[nH]1,O,750.5

CC(C)(C#N)CC#N:

ion formed,atom,proton affinity (kJ/mol)
CC(C)(C#[NH+])CC#N,N,780.1
CC(C)(C#N)CC#[NH+],N,774.5

NC(=O)c1oc(Br)cc1Cc1ccccc1:

ion formed,atom,proton affinity (kJ/mol)
NC(=[OH+])c1oc(Br)cc1Cc1ccccc1,O,918.6

COP(=O)(OC)OC=COC(C)=O:

ion formed,atom,proton affinity (kJ/mol)
COP(=[OH+])(OC)OC=COC(C)=O,O,905.3
COP(=O)(OC=COC(C)=O)[OH+]C,O,804.7

C=CC(COC)OCC=CC(=O)OC:

ion formed,atom,proton affinity (kJ/mol)
C=CC(C[OH+]C)OCC=CC(=O)OC,O,900.8
C=CC(COC)OCC=CC(=[OH+])OC,O,895.6
C=CC(COC)OCC=CC(=O)[OH+]C,O,857.5

CN(C)[SiH2]OCc1ccc([N+](=O)[O-])cc1:

ion formed,atom,proton affinity (kJ/mol)
C[NH+](C)[SiH2]OCc1ccc([N+](=O)[O-])cc1,N,926.5
CN(C)[SiH2][OH+]Cc1ccc([N+](=O)[O-])cc1,O,816.9